**Calculated vibrations (isolated molecules, harmonic)**

O=C(Oc1ccc2c(c1)CCCC2)[C@@H]1CCCCS1, C16H20O2S:

Harmonic vibrations (cm^-1): 12, 25, 42, 63, 87, 112, 137, 155, 195, 228, 259, 268, 292, 309, 344, 351, 365, 409, 437, 449, 457, 465, 506, 568, 572, 611, 666, 697, 709, 730, 743, 753, 789, 810, 826, 837, 848, 879, 885, 902, 924, 933, 942, 964, 967, 971, 990, 1014, 1054, 1087, 1088, 1108, 1117, 1134, 1149, 1160, 1166, 1171, 1183, 1193, 1219, 1251, 1259, 1267, 1280, 1281, 1302, 1312, 1333, 1336, 1360, 1366, 1374, 1380, 1383, 1393, 1395, 1410, 1461, 1469, 1479, 1480, 1487, 1487, 1497, 1500, 1506, 1537, 1634, 1662, 1797, 3017, 3018, 3026, 3028, 3030, 3032, 3050, 3053, 3072, 3072, 3075, 3076, 3086, 3088, 3099, 3109, 3112, 3172, 3184, 3206
Zero-point energy: 208.2 kcal/mol
Entropy at 298.15 K (vibrations below 60 cm^-1 counted as 60): 552.4 J/(mol K)
Rotational constants (GHz): 1.060, 0.140, 0.135

N[C@@H](CC1CCC1)c1ccc(F)cc1, C12H16FN:

Harmonic vibrations (cm^-1): 33, 44, 60, 112, 125, 164, 198, 238, 270, 319, 344, 383, 418, 425, 454, 472, 555, 561, 639, 646, 722, 740, 776, 793, 832, 842, 851, 875, 907, 924, 938, 958, 962, 984, 984, 1002, 1034, 1072, 1083, 1114, 1123, 1148, 1173, 1195, 1206, 1227, 1245, 1257, 1262, 1266, 1271, 1282, 1294, 1315, 1318, 1334, 1374, 1404, 1415, 1455, 1481, 1485, 1490, 1517, 1551, 1644, 1651, 1660, 2967, 3005, 3042, 3048, 3054, 3066, 3068, 3105, 3113, 3130, 3174, 3196, 3213, 3213, 3495, 3584
Zero-point energy: 162.1 kcal/mol
Entropy at 298.15 K (vibrations below 60 cm^-1 counted as 60): 475.8 J/(mol K)
Rotational constants (GHz): 1.075, 0.387, 0.328

CN(C)[C@@]12CCCCC[C@]1(N(C)c1ncsc1N)NCCC2, C16H29N5S:

Harmonic vibrations (cm^-1): 44, 54, 70, 107, 121, 173, 177, 185, 194, 201, 223, 230, 243, 251, 264, 275, 281, 311, 320, 332, 337, 344, 367, 373, 397, 404, 427, 434, 466, 477, 498, 522, 530, 537, 554, 574, 582, 596, 627, 680, 718, 725, 752, 768, 771, 781, 788, 824, 851, 871, 897, 904, 911, 929, 952, 972, 978, 998, 1016, 1022, 1040, 1062, 1070, 1081, 1095, 1119, 1122, 1130, 1139, 1156, 1158, 1165, 1179, 1189, 1197, 1205, 1212, 1223, 1245, 1251, 1267, 1280, 1285, 1289, 1305, 1320, 1323, 1340, 1364, 1371, 1377, 1383, 1385, 1390, 1394, 1404, 1410, 1434, 1450, 1470, 1474, 1481, 1484, 1490, 1495, 1499, 1503, 1510, 1513, 1515, 1521, 1522, 1524, 1527, 1535, 1543, 1592, 1636, 2955, 2967, 2967, 3015, 3022, 3032, 3038, 3044, 3045, 3053, 3058, 3059, 3069, 3074, 3076, 3080, 3082, 3094, 3095, 3101, 3106, 3111, 3153, 3178, 3194, 3230, 3509, 3539, 3617
Zero-point energy: 285.1 kcal/mol
Entropy at 298.15 K (vibrations below 60 cm^-1 counted as 60): 602.5 J/(mol K)
Rotational constants (GHz): 0.465, 0.209, 0.188

C=C[C@@H](/N=C/c1cccc2ncccc12)Oc1nnn[nH]1, C14H12N6O:

Harmonic vibrations (cm^-1): 14, 24, 55, 57, 72, 81, 113, 144, 168, 182, 232, 263, 296, 320, 329, 382, 416, 430, 443, 476, 490, 520, 527, 544, 564, 618, 644, 671, 697, 719, 734, 751, 761, 806, 824, 827, 844, 910, 933, 954, 962, 976, 982, 999, 1003, 1012, 1022, 1028, 1040, 1048, 1077, 1081, 1095, 1120, 1137, 1166, 1181, 1212, 1231, 1258, 1282, 1284, 1309, 1340, 1350, 1356, 1391, 1401, 1423, 1433, 1456, 1471, 1488, 1503, 1544, 1614, 1625, 1637, 1652, 1685, 1704, 3033, 3043, 3151, 3163, 3180, 3186, 3199, 3202, 3215, 3240, 3246, 3681
Zero-point energy: 157.2 kcal/mol
Entropy at 298.15 K (vibrations below 60 cm^-1 counted as 60): 560.3 J/(mol K)
Rotational constants (GHz): 0.464, 0.183, 0.166

CC(C)c1cc(C(=O)CC(C)(C)C)cnn1, C13H20N2O:

Harmonic vibrations (cm^-1): 19, 28, 45, 85, 118, 128, 154, 180, 198, 227, 230, 242, 260, 273, 283, 298, 315, 337, 343, 391, 391, 408, 444, 453, 511, 541, 604, 644, 681, 754, 777, 794, 856, 893, 918, 935, 946, 948, 957, 962, 964, 965, 980, 1032, 1051, 1066, 1075, 1080, 1120, 1141, 1158, 1190, 1203, 1209, 1248, 1291, 1296, 1324, 1350, 1366, 1389, 1398, 1400, 1402, 1402, 1421, 1429, 1448, 1469, 1486, 1493, 1494, 1499, 1500, 1508, 1511, 1517, 1523, 1531, 1584, 1634, 1753, 3006, 3022, 3028, 3032, 3038, 3039, 3043, 3045, 3095, 3098, 3098, 3107, 3114, 3116, 3126, 3130, 3138, 3140, 3201, 3202
Zero-point energy: 194.8 kcal/mol
Entropy at 298.15 K (vibrations below 60 cm^-1 counted as 60): 547.6 J/(mol K)
Rotational constants (GHz): 1.389, 0.216, 0.204

O=C(NCc1ccccc1)c1cccc(S)c1, C14H13NOS:

Harmonic vibrations (cm^-1): 13, 27, 30, 66, 118, 130, 135, 179, 198, 221, 240, 322, 351, 394, 407, 410, 424, 466, 497, 512, 548, 613, 628, 666, 692, 714, 730, 754, 772, 813, 830, 848, 866, 912, 925, 937, 939, 992, 994, 1001, 1011, 1014, 1018, 1050, 1062, 1106, 1113, 1129, 1174, 1177, 1192, 1200, 1239, 1257, 1298, 1310, 1339, 1342, 1366, 1391, 1454, 1482, 1490, 1508, 1533, 1553, 1622, 1634, 1641, 1655, 1728, 2718, 3069, 3134, 3166, 3180, 3182, 3189, 3189, 3197, 3200, 3206, 3207, 3640
Zero-point energy: 148.2 kcal/mol
Entropy at 298.15 K (vibrations below 60 cm^-1 counted as 60): 522.5 J/(mol K)
Rotational constants (GHz): 0.884, 0.179, 0.168